## Vibrations, computed (gas phase, harmonic)

### C=CCC(O)(O)c1ccc(N)cc1, C10H13NO2

Vibrational wavenumbers, cm⁻¹: 38, 61, 89, 102, 175, 209, 265, 281, 293, 341, 349, 378, 404, 418, 429, 451, 497, 525, 560, 584, 632, 649, 660, 744, 796, 833, 836, 852, 907, 925, 947, 966, 982, 985, 1031, 1034, 1049, 1090, 1110, 1144, 1176, 1194, 1229, 1274, 1302, 1306, 1325, 1334, 1348, 1353, 1439, 1456, 1467, 1481, 1560, 1633, 1657, 1675, 1686, 3059, 3114, 3140, 3171, 3171, 3175, 3194, 3217, 3235, 3566, 3669, 3769, 3814
Zero-point energy: 567.1 kJ/mol
Entropy at 298.15 K (vibrations below 60 cm^-1 counted as 60): 462.9 J/(mol K)
Rotational constants (GHz): 2.107, 0.396, 0.380

### CN(C)CNS(=O)(=O)c1ccccc1, C9H14N2O2S

Vibrational wavenumbers, cm⁻¹: 30, 34, 44, 98, 114, 187, 193, 207, 246, 264, 316, 321, 360, 402, 408, 426, 451, 470, 497, 568, 600, 618, 623, 704, 729, 767, 845, 854, 865, 948, 998, 1006, 1013, 1017, 1037, 1046, 1074, 1088, 1098, 1121, 1122, 1176, 1192, 1196, 1204, 1226, 1323, 1331, 1345, 1365, 1399, 1409, 1443, 1448, 1468, 1480, 1485, 1487, 1501, 1512, 1516, 1529, 1631, 1637, 2969, 2995, 3061, 3074, 3088, 3121, 3126, 3134, 3187, 3195, 3203, 3210, 3215, 3596
Zero-point energy: 605.9 kJ/mol
Entropy at 298.15 K (vibrations below 60 cm^-1 counted as 60): 490.6 J/(mol K)
Rotational constants (GHz): 1.165, 0.371, 0.347